# Proton affinities (calculated, gas phase, 298.15 K, ±0.02 eV)

## CC(C)(O)CC1CC1

ion formed: atom, proton affinity (eV)
- CC(C)([OH2+])CC1CC1: O, 8.712

## CC(C)(CCN)[N+](=O)[O-]

- CC(C)(CC[NH3+])[N+](=O)[O-]: N, 9.610

## C=CCNC=CCC

- C=CC[NH2+]C=CCC: N, 9.579

## ClCC1C=CCOO1

- ClCC1C=CC[OH+]O1: O, 8.095
- ClCC1C=CCO[OH+]1: O, 8.036

## CC(C)c1nnsn1

- CC(C)c1nsn[nH+]1: N, 8.828
- CC(C)c1n[nH+]sn1: N, 8.427
- CC(C)c1nns[nH+]1: N, 8.383

## O=Cc1cnc(F)nn1

- O=Cc1cnc(F)[nH+]n1: N, 8.396
- O=Cc1cnc(F)n[nH+]1: N, 8.372
- O=Cc1c[nH+]c(F)nn1: N, 7.952
- [OH+]=Cc1cnc(F)nn1: O, 7.822